## Bonds broken and formed (calculated, isolated molecules, 298.15 K, bond dissociation enthalpies in kcal/mol, ±0.6 kcal/mol)

CC(=O)CNS(=O)(=O)c1cccc(C(N)=O)c1 + CCl -> C + CC(=O)CNS(=O)(=O)c1cccc(C(N)=O)c1Cl; broken H-C in CC(=O)CNS(=O)(=O)c1cccc(C(N)=O)c1 111.5, C-Cl in CCl 83.6; formed H-C in C 104.7, C-Cl in CC(=O)CNS(=O)(=O)c1cccc(C(N)=O)c1Cl 88.6; ΔH 195.1 - 193.3 = 1.8 kcal/mol

Cc1ccc(CNC(=O)CN)cc1 + S -> Cc1ccc(S)cc1 + CNC(=O)CN; broken C-C in Cc1ccc(CNC(=O)CN)cc1 96.0, S-H in S 90.9; formed C-S in Cc1ccc(S)cc1 87.8, C-H in CNC(=O)CN 93.1; ΔH 186.9 - 180.9 = 6.0 kcal/mol

CP(C)CC(=O)ON=CC(F)(F)F + [H][H] -> O=CON=CC(F)(F)F + CP(C)C; broken C-C in CP(C)CC(=O)ON=CC(F)(F)F 89.3, H-H in [H][H] 104.1; formed C-H in O=CON=CC(F)(F)F 99.5, C-H in CP(C)C 97.4; ΔH 193.4 - 196.9 = -3.5 kcal/mol